Relaxed molecules, calculated positions (Å). Atoms in the order of the SMILES, hydrogens last

# S=C(Nc1ccccc1)Nc1ccco1

atom x y z
S1 0.26 3.02 -1.54
C2 0.34 1.50 -0.88
N3 1.42 0.69 -1.14
C4 1.66 -0.62 -0.68
C5 2.87 -0.91 -0.05
C6 3.14 -2.20 0.37
C7 2.20 -3.21 0.20
C8 0.99 -2.92 -0.43
C9 0.73 -1.64 -0.88
N10 -0.58 0.95 -0.06
C11 -1.79 1.50 0.35
C12 -2.50 2.63 0.12
C13 -3.69 2.48 0.91
C14 -3.60 1.30 1.55
O15 -2.43 0.67 1.22
H16 2.16 1.18 -1.60
H17 3.59 -0.11 0.11
H18 4.08 -2.42 0.86
H19 2.41 -4.21 0.54
H20 0.26 -3.70 -0.59
H21 -0.19 -1.42 -1.41
H22 -0.38 0.05 0.35
H23 -2.21 3.44 -0.52
H24 -4.51 3.18 0.98
H25 -4.24 0.77 2.23

Double bond: S1=C2
Aromatic bonds: C4:C5, C4:C9, C5:C6, C6:C7, C7:C8, C8:C9, C11:C12, C11:O15, C12:C13, C13:C14, C14:O15

# CO/N=C/C=C/[S@@](C)=O

atom x y z
C1 -4.08 -1.25 0.26
O2 -3.13 -0.38 -0.35
N3 -1.86 -0.79 0.02
C4 -0.96 -0.05 -0.53
C5 0.43 -0.32 -0.24
C6 1.42 0.42 -0.75
S7 3.10 -0.01 -0.39
C8 3.51 1.52 0.46
O9 3.08 -1.08 0.63
H10 -3.98 -2.26 -0.12
H11 -3.95 -1.25 1.34
H12 -5.05 -0.84 0.00
H13 -1.25 0.76 -1.19
H14 0.67 -1.14 0.42
H15 1.27 1.25 -1.43
H16 4.55 1.45 0.77
H17 2.85 1.61 1.33
H18 3.37 2.36 -0.22

Double bonds: N3=C4, C5=C6, S7=O9

# C#C[C@@H]1C[C@@H]1/C=C\[C@H]1CO1

atom x y z
C1 -2.64 2.13 -1.63
C2 -1.55 2.17 -1.11
C3 -0.26 2.22 -0.49
C4 0.96 1.86 -1.29
C5 0.50 0.92 -0.22
C6 -0.10 -0.36 -0.60
C7 0.02 -1.53 0.04
C8 0.79 -1.76 1.27
C9 0.40 -2.82 2.20
O10 1.51 -3.01 1.33
H11 -3.60 2.10 -2.09
H12 -0.14 2.99 0.26
H13 0.80 1.56 -2.31
H14 1.86 2.43 -1.12
H15 1.08 0.93 0.70
H16 -0.71 -0.34 -1.50
H17 -0.47 -2.41 -0.36
H18 1.35 -0.93 1.68
H19 0.66 -2.73 3.25
H20 -0.47 -3.43 1.97

Double bond: C6=C7
Triple bond: C1#C2